Reaction energies, calculated (gas phase, 298.15 K, machine-learned potential, ±4 kJ/mol):

reaction: ΔH (kJ/mol) | Gibbs energy of reaction (kJ/mol)
NCc1ccc2c(S)c[nH]c2c1 + ClCl → NC(Cl)c1ccc2c(S)c[nH]c2c1 + Cl: -143 | -139
NCc1ccc2c(S)c[nH]c2c1 + C → CN + Cc1ccc2c(S)c[nH]c2c1: 18 | 8
NCc1ccc2c(S)c[nH]c2c1 + ClCl → NCc1ccc2c(S)c(Cl)[nH]c2c1 + Cl: -115 | -114
NCc1ccc2c(S)c[nH]c2c1 + O[N+](=O)[O-] → NCc1ccc2c(S)c[nH]c2c1[N+](=O)[O-] + O: -131 | -122
NCc1ccc2c(S)c[nH]c2c1 + O[N+](=O)[O-] → NCc1cc([N+](=O)[O-])c2c(S)c[nH]c2c1 + O: -112 | -106
NCc1ccc2c(S)c[nH]c2c1 + ClCl → NCc1ccc2c(S)c[nH]c2c1Cl + Cl: -129 | -126
NCc1ccc2c([N+](=O)[O-])c[nH]c2c1 + ClCl → NCc1cc(Cl)c2c([N+](=O)[O-])c[nH]c2c1 + Cl: -96 | -95
NCc1ccc2c([N+](=O)[O-])c[nH]c2c1 + ClCl → NC(Cl)c1ccc2c([N+](=O)[O-])c[nH]c2c1 + Cl: -140 | -136
NCc1ccc2c([N+](=O)[O-])c[nH]c2c1 + 3 [H][H] → NCc1ccc2c(N)c[nH]c2c1 + 2 O: -433 | -424
NCc1ccc2c([N+](=O)[O-])c[nH]c2c1 + ClCl → NCc1ccc2c([N+](=O)[O-])c[nH]c2c1Cl + Cl: -124 | -122
NCc1ccc2c([N+](=O)[O-])c[nH]c2c1 + O[N+](=O)[O-] → NCc1cc2[nH]cc([N+](=O)[O-])c2cc1[N+](=O)[O-] + O: -114 | -106
NCc1ccc2c([N+](=O)[O-])c[nH]c2c1 + O[N+](=O)[O-] → NCc1ccc2c([N+](=O)[O-])c([N+](=O)[O-])[nH]c2c1 + O: -77 | -72
NCc1ccc2c([N+](=O)[O-])c[nH]c2c1 + C → CN + Cc1ccc2c([N+](=O)[O-])c[nH]c2c1: 19 | 8
Nc1c[nH]c2cc(-c3ccccc3)ccc12 + O[N+](=O)[O-] → Nc1c[nH]c2cc(-c3ccccc3)c([N+](=O)[O-])cc12 + O: -115 | -109
Nc1c[nH]c2cc(-c3ccccc3)ccc12 + ClCl → Nc1c[nH]c2cc(-c3ccc(Cl)cc3)ccc12 + Cl: -124 | -121
Nc1c[nH]c2cc(-c3ccccc3)ccc12 + ClCl → Nc1c[nH]c2cc(-c3ccccc3Cl)ccc12 + Cl: -117 | -114
Nc1c[nH]c2cc(-c3ccccc3)ccc12 + O[N+](=O)[O-] → Nc1c[nH]c2cc(-c3ccc([N+](=O)[O-])cc3)ccc12 + O: -131 | -124
Nc1c[nH]c2cc(C(=O)O)ccc12 + CO → COC(=O)c1ccc2c(N)c[nH]c2c1 + O: -20 | -15
Nc1c[nH]c2cc(C(=O)O)ccc12 + ClCl → Nc1c(Cl)[nH]c2cc(C(=O)O)ccc12 + Cl: -120 | -119
Nc1c[nH]c2cc(C(=O)O)ccc12 → Nc1c[nH]c2ccccc12 + O=C=O: -11 | -56
Nc1c[nH]c2cc(C(=O)O)ccc12 + C → Cc1ccc2c(N)c[nH]c2c1 + O=CO: 49 | 37
Nc1c[nH]c2cc(C(=O)O)ccc12 + CN → CNC(=O)c1ccc2c(N)c[nH]c2c1 + O: -19 | -16
Nc1c[nH]c2cc(C(=O)O)ccc12 + O[N+](=O)[O-] → Nc1c[nH]c2c([N+](=O)[O-])c(C(=O)O)ccc12 + O: -104 | -95
Nc1c[nH]c2cc(C(=O)O)ccc12 + O[N+](=O)[O-] → Nc1c[nH]c2cc(C(=O)O)c([N+](=O)[O-])cc12 + O: -101 | -94
Nc1c[nH]c2cc(C(=O)O)ccc12 + ClCl → Nc1c[nH]c2c(Cl)c(C(=O)O)ccc12 + Cl: -106 | -103
Nc1c[nH]c2cc(C=O)ccc12 + [H][H] → Nc1c[nH]c2cc(CO)ccc12: -50 | -17
Nc1c[nH]c2cc(C=O)ccc12 + C → C=O + Cc1ccc2c(N)c[nH]c2c1: 61 | 52
Nc1c[nH]c2cc(C=O)ccc12 + CN → CN=Cc1ccc2c(N)c[nH]c2c1 + O: -17 | -13
Nc1c[nH]c2cc(C=O)ccc12 + O[N+](=O)[O-] → Nc1c[nH]c2cc(C=O)cc([N+](=O)[O-])c12 + O: -123 | -115
Nc1c[nH]c2cc(C=O)ccc12 + ClCl → Nc1c[nH]c2c(Cl)c(C=O)ccc12 + Cl: -118 | -116
Nc1c[nH]c2cc(C=O)ccc12 + O → Nc1c[nH]c2cc(C(O)O)ccc12: -9 | 38
Nc1c[nH]c2cc(C=O)ccc12 + CO → COC(O)c1ccc2c(N)c[nH]c2c1: -29 | 24
Nc1c[nH]c2cc(C=O)ccc12 + O[N+](=O)[O-] → Nc1c[nH]c2cc(C=O)c([N+](=O)[O-])cc12 + O: -110 | -104
Nc1c[nH]c2cc(Cc3ccccc3)ccc12 + O[N+](=O)[O-] → Nc1c([N+](=O)[O-])[nH]c2cc(Cc3ccccc3)ccc12 + O: -155 | -146
Nc1c[nH]c2cc(Cc3ccccc3)ccc12 + ClCl → Nc1c[nH]c2cc(Cc3ccccc3)cc(Cl)c12 + Cl: -126 | -122
Nc1c[nH]c2cc(Cc3ccccc3)ccc12 + ClCl → Nc1c[nH]c2cc(Cc3ccccc3)c(Cl)cc12 + Cl: -126 | -123
Nc1c[nH]c2cc(Cc3ccccc3)ccc12 + O[N+](=O)[O-] → Nc1c[nH]c2cc(Cc3cccc([N+](=O)[O-])c3)ccc12 + O: -131 | -122
Nc1c[nH]c2cc(Cc3ccccc3)ccc12 + ClCl → Nc1c[nH]c2cc(C(Cl)c3ccccc3)ccc12 + Cl: -120 | -116
Nc1c[nH]c2cc(Cc3ccccc3)ccc12 + C → Cc1ccc2c(N)c[nH]c2c1 + Cc1ccccc1: 12 | -4